Proton affinities, calculated (isolated molecules, 298.15 K, from a machine-learned potential, ±0.5 kcal/mol)

CC(=O)CC1CCC1S(C)=O:

ion formed: atom, proton affinity (kcal/mol)
- CC(=O)CC1CCC1S(C)=[OH+]: O, 228.5

CC(=O)NC1CCC1:

- CC(=[OH+])NC1CCC1: O, 216.4